# Conformers, computed (isolated molecules, atoms numbered as in the SMILES, hydrogens last, from a machine-learned potential, ±0.4 kJ/mol)

## CSc1ccc(C2CC2)cn1

| conformer | shape | ΔE (kJ/mol) |
| --- | --- | --- |
| 1 | C1-S2-C3-C4 -180°; C5-C6-C7-C8 -35° | 0.0 |
| 2 | C1-S2-C3-C4 -180°; C5-C6-C7-C8 -145° | 2.2 |
| 3 | C1-S2-C3-C4 -179°; C5-C6-C7-C8 -139° | 3.3 |
| 4 | C1-S2-C3-C4 -179°; C5-C6-C7-C8 125° | 3.6 |

## CSc1ccc(CN)cn1

| conformer | shape | ΔE (kJ/mol) |
| --- | --- | --- |
| 1 | C1-S2-C3-C4 -180°; C5-C6-C7-N8 -49°; C6-C7-N8-H18 -65° | 0.0 |
| 2 | C1-S2-C3-C4 180°; C5-C6-C7-N8 81°; C6-C7-N8-H18 58° | 2.1 |
| 3 | C1-S2-C3-C4 180°; C5-C6-C7-N8 141°; C6-C7-N8-H18 -67° | 3.3 |
| 4 | C1-S2-C3-C4 180°; C5-C6-C7-N8 -44°; C6-C7-N8-H18 -172° | 9.7 |